# Bond dissociation enthalpies, calculated (isolated molecules, 298.15 K, some bonds left out, ±2 kJ/mol)

## O=Cc1cccc(-c2ccccc2)c1

bond	radicals formed	bond dissociation enthalpy (kJ/mol)
C-C	formyl radical, [CH]=O + [c]1cccc(-c2ccccc2)c1	414.3
C-C	O=Cc1c[c]ccc1 + phenyl radical, [c]1ccccc1	494.4
C-H	O=[C]c1cccc(-c2ccccc2)c1 + hydrogen atom, [H]	380.6
C-H	O=Cc1[c]ccc(-c2ccccc2)c1 + hydrogen atom, [H]	475.7
C-H	O=Cc1c[c]cc(-c2ccccc2)c1 + hydrogen atom, [H]	472.1
C-H	O=Cc1cc[c]c(-c2ccccc2)c1 + hydrogen atom, [H]	471.2
C-H	O=Cc1cccc(-c2[c]cccc2)c1 + hydrogen atom, [H]	470.2
C-H	O=Cc1cccc(-c2c[c]ccc2)c1 + hydrogen atom, [H]	471.5
C-H	O=Cc1cccc(-c2cc[c]cc2)c1 + hydrogen atom, [H]	473.0
C-H	O=Cc1[c]c(-c2ccccc2)ccc1 + hydrogen atom, [H]	474.1

## CC(C)C=C(O)CC(C)(C)C

bond	radicals formed	bond dissociation enthalpy (kJ/mol)
C-C	methyl radical, [CH3] + C[CH]C=C(O)CC(C)(C)C	311.7
C-C	isopropyl radical, C[CH]C + [CH]=C(O)CC(C)(C)C	419.0
C-O	CC(C)C=[C]CC(C)(C)C + hydroxyl radical, [OH]	448.3
C-C	CC(C)C=[C]O + [CH2]C(C)(C)C	424.9
C-C	[CH2]C(O)=CC(C)C + tert-butyl radical, C[C](C)C	305.8
C-C	C[C](C)CC(O)=CC(C)C + methyl radical, [CH3]	360.5
C-H	[CH2]C(C)C=C(O)CC(C)(C)C + hydrogen atom, [H]	428.1
C-H	C[C](C)C=C(O)CC(C)(C)C + hydrogen atom, [H]	351.7
C-H	CC(C)[C]=C(O)CC(C)(C)C + hydrogen atom, [H]	458.7
O-H	CC(C)C=C([O])CC(C)(C)C + hydrogen atom, [H]	337.7
C-H	CC(C)C=C(O)[CH]C(C)(C)C + hydrogen atom, [H]	377.5
C-H	[CH2]C(C)(C)CC(O)=CC(C)C + hydrogen atom, [H]	429.5

## C#CCNC(=O)C(N)C(C)=O

bond	radicals formed	bond dissociation enthalpy (kJ/mol)
C-C	[C]#C + [CH2]NC(=O)C(N)C(C)=O	482.1
C-N	C#C[CH2] + CC(=O)C(N)C([NH])=O	357.4
C-N	C#CC[NH] + CC(=O)C(N)[C]=O	426.1
C-N	C#CCNC(=O)[CH]C(C)=O + amino radical, [NH2]	334.3
C-C	C#CCNC(=O)[CH]N + acetyl radical, C[C]=O	295.1
C-C	C#CCNC(=O)C(N)[C]=O + methyl radical, [CH3]	370.9
C-H	[C]#CCNC(=O)C(N)C(C)=O + hydrogen atom, [H]	558.1
C-H	C#C[CH]NC(=O)C(N)C(C)=O + hydrogen atom, [H]	341.9
N-H	C#CC[N]C(=O)C(N)C(C)=O + hydrogen atom, [H]	466.2
C-H	C#CCNC(=O)[C](N)C(C)=O + hydrogen atom, [H]	325.6
N-H	C#CCNC(=O)C([NH])C(C)=O + hydrogen atom, [H]	427.8
C-H	C#CCNC(=O)C(N)C([CH2])=O + hydrogen atom, [H]	400.3

## C=CCNC=CC(F)(F)F

bond	radicals formed	bond dissociation enthalpy (kJ/mol)
C-C	vinyl radical, [CH]=C + [CH2]NC=CC(F)(F)F	386.1
C-N	allyl radical, [CH2]C=C + [NH]C=CC(F)(F)F	258.8
C-N	C=CC[NH] + [CH]=CC(F)(F)F	438.5
C-C	[CH]=CNCC=C + F[C](F)F	474.3
C-F	C=CCNC=C[C](F)F + fluorine atom, [F]	494.5
C-H	[CH]=CCNC=CC(F)(F)F + hydrogen atom, [H]	466.8
C-H	C=[C]CNC=CC(F)(F)F + hydrogen atom, [H]	455.5
C-H	C=C[CH]NC=CC(F)(F)F + hydrogen atom, [H]	329.8
N-H	C=CC[N]C=CC(F)(F)F + hydrogen atom, [H]	378.6
C-H	C=CCN[C]=CC(F)(F)F + hydrogen atom, [H]	455.1
C-H	C=CCNC=[C]C(F)(F)F + hydrogen atom, [H]	482.9

## O=[N+]([O-])c1ccc(C=[O+][O-])cc1

bond	radicals formed	bond dissociation enthalpy (kJ/mol)
C-H	O=[N+]([O-])c1[c]cc(C=[O+][O-])cc1 + hydrogen atom, [H]	485.1
C-H	O=[N+]([O-])c1c[c]c(C=[O+][O-])cc1 + hydrogen atom, [H]	464.3
C-H	O=[N+]([O-])c1ccc([C]=[O+][O-])cc1 + hydrogen atom, [H]	460.7
C-N	O=[N+][O-] + [O-][O+]=Cc1cc[c]cc1	298.9

## CSCOC(=O)CF

bond	radicals formed	bond dissociation enthalpy (kJ/mol)
C-S	methyl radical, [CH3] + O=C(CF)OC[S]	309.4
C-S	C[S] + [CH2]OC(=O)CF	303.2
C-O	[CH2]SC + [O]C(=O)CF	346.6
C-O	CSC[O] + O=[C]CF	404.3
C-C	CSCO[C]=O + [CH2]F	379.3
C-F	[CH2]C(=O)OCSC + fluorine atom, [F]	436.6
C-H	[CH2]SCOC(=O)CF + hydrogen atom, [H]	397.2
C-H	CS[CH]OC(=O)CF + hydrogen atom, [H]	397.0
C-H	CSCOC(=O)[CH]F + hydrogen atom, [H]	392.6

## O=C(O)c1cccc(NCF)c1

bond	radicals formed	bond dissociation enthalpy (kJ/mol)
C-O	O=[C]c1cccc(NCF)c1 + hydroxyl radical, [OH]	458.8
C-C	O=[C]O + FCNc1c[c]ccc1	447.3
C-N	O=C(O)c1c[c]ccc1 + [NH]CF	428.6
C-N	[NH]c1cccc(C(=O)O)c1 + [CH2]F	341.4
C-F	[CH2]Nc1cccc(C(=O)O)c1 + fluorine atom, [F]	456.6
O-H	[O]C(=O)c1cccc(NCF)c1 + hydrogen atom, [H]	458.1
C-H	O=C(O)c1[c]ccc(NCF)c1 + hydrogen atom, [H]	480.4
C-H	O=C(O)c1c[c]cc(NCF)c1 + hydrogen atom, [H]	472.6
C-H	O=C(O)c1cc[c]c(NCF)c1 + hydrogen atom, [H]	472.8
N-H	O=C(O)c1cccc([N]CF)c1 + hydrogen atom, [H]	389.1
C-H	O=C(O)c1cccc(N[CH]F)c1 + hydrogen atom, [H]	413.3
C-H	O=C(O)c1[c]c(NCF)ccc1 + hydrogen atom, [H]	477.9

## CSc1cccnc1O

bond	radicals formed	bond dissociation enthalpy (kJ/mol)
C-S	methyl radical, [CH3] + Oc1ncccc1[S]	272.1
C-S	C[S] + Oc1[c]cccn1	365.1
C-O	CSc1[c]nccc1 + hydroxyl radical, [OH]	473.5
C-H	[CH2]Sc1cccnc1O + hydrogen atom, [H]	399.9
C-H	CSc1[c]ccnc1O + hydrogen atom, [H]	474.2
C-H	CSc1c[c]cnc1O + hydrogen atom, [H]	479.0
C-H	CSc1cc[c]nc1O + hydrogen atom, [H]	455.5
O-H	CSc1cccnc1[O] + hydrogen atom, [H]	380.9